Geometry and vibrations (computed, isolated molecules, Å, at the energy minimum):

COC(=O)[C@H]1SCCCC[C@@H]1CC[C@]1(OC(F)F)C[C@@H](Cl)C[C@H]1N, C16H26ClF2NO3S:

Harmonic vibrations (cm^-1): 20, 24, 37, 50, 57, 70, 79, 82, 89, 107, 114, 132, 156, 168, 186, 202, 215, 226, 239, 246, 262, 279, 287, 314, 317, 325, 347, 367, 377, 401, 438, 447, 459, 470, 478, 522, 561, 584, 610, 646, 682, 722, 728, 736, 747, 777, 802, 810, 824, 827, 868, 883, 892, 907, 914, 923, 949, 952, 969, 997, 1012, 1040, 1047, 1062, 1066, 1075, 1087, 1090, 1110, 1125, 1129, 1150, 1156, 1166, 1171, 1178, 1187, 1198, 1218, 1222, 1224, 1242, 1252, 1267, 1277, 1281, 1289, 1297, 1307, 1314, 1318, 1328, 1339, 1343, 1347, 1364, 1378, 1384, 1385, 1396, 1404, 1406, 1414, 1418, 1445, 1466, 1480, 1482, 1489, 1494, 1496, 1498, 1499, 1506, 1508, 1513, 1673, 1773, 3021, 3026, 3030, 3034, 3039, 3044, 3050, 3055, 3067, 3067, 3071, 3073, 3078, 3078, 3084, 3093, 3100, 3104, 3114, 3135, 3138, 3148, 3153, 3186, 3512, 3606
Zero-point energy: 11.455 eV
Entropy at 298.15 K (vibrations below 60 cm^-1 counted as 60): 705.1 J/(mol K)
Rotational constants (GHz): 0.275, 0.136, 0.101

50
C16H26ClF2NO3S
H 3.20 -1.95 1.96
C 1.77 0.56 -0.61
H -2.74 -1.24 1.04
H -0.44 0.73 1.11
H -3.43 2.20 -0.46
H -1.93 2.61 2.10
C -0.67 0.24 0.16
F -1.91 -1.00 -3.23
C 0.28 0.75 -0.92
H 2.24 1.62 2.69
H 3.78 -0.01 3.34
C 3.93 -1.22 1.61
H 4.51 0.81 1.97
H -2.01 0.36 2.68
C -2.25 -1.06 -1.93
C -3.08 -0.21 0.88
H -4.61 -0.62 -0.42
H -1.49 -1.61 -1.38
O -2.47 0.21 -1.51
C 2.25 1.44 0.56
H -0.52 -0.83 0.33
H -1.74 2.66 -0.27
S 3.89 -1.23 -0.20
H 1.58 2.30 0.61
H -4.90 0.67 0.55
C -2.74 2.09 1.60
H 1.54 0.12 2.15
O 2.21 -1.49 -2.70
H 0.67 -1.96 -4.01
C 3.70 0.14 2.26
C -2.91 0.65 2.12
H 0.05 0.26 -1.86
N -4.48 -0.25 0.52
H 3.24 1.84 0.31
C -2.51 1.98 0.08
Cl -4.19 3.10 1.95
C 1.58 -1.75 -1.56
H 1.81 -3.28 -3.67
H 0.10 1.81 -1.09
C 1.72 -2.21 -3.84
C 2.36 0.82 1.96
C -2.15 0.51 -0.14
H 2.34 -1.90 -4.67
O 0.66 -2.52 -1.46
F -3.41 -1.78 -1.87
H -3.76 0.55 2.79
H 1.62 -1.32 0.48
H 2.31 0.88 -1.50
C 2.11 -0.92 -0.41
H 4.92 -1.59 1.86

COC(=O)[C@H]1SCNC[C@@H]1C(C)C, C9H17NO2S:

Harmonic vibrations (cm^-1): 35, 43, 77, 118, 129, 155, 160, 212, 219, 258, 264, 298, 308, 334, 364, 375, 407, 426, 470, 526, 635, 673, 722, 742, 775, 808, 832, 884, 908, 926, 934, 952, 976, 1020, 1034, 1065, 1099, 1145, 1154, 1167, 1185, 1201, 1207, 1218, 1227, 1263, 1292, 1309, 1330, 1351, 1364, 1371, 1395, 1402, 1407, 1424, 1471, 1478, 1492, 1497, 1497, 1506, 1507, 1508, 1514, 1528, 1779, 2994, 3024, 3029, 3035, 3066, 3070, 3081, 3099, 3106, 3117, 3122, 3130, 3134, 3134, 3148, 3181, 3529
Zero-point energy: 7.089 eV
Entropy at 298.15 K (vibrations below 60 cm^-1 counted as 60): 493.3 J/(mol K)
Rotational constants (GHz): 0.962, 0.522, 0.456

30
C9H17NO2S
H 2.56 0.15 1.42
H 0.12 -0.68 2.78
H 3.73 0.85 -2.57
C 2.80 0.94 -3.12
H 0.01 -0.91 -1.42
H -1.48 -1.24 1.43
O 1.77 0.17 -2.48
N 0.75 0.02 2.41
C -2.21 -1.48 -0.55
C 0.48 -0.37 -0.60
H -0.96 1.16 -0.34
C -2.97 0.26 1.05
H -3.32 0.88 0.23
H -2.73 0.91 1.89
H 0.74 1.73 1.25
H 2.90 0.51 -4.11
H -2.39 -0.89 -1.46
H -0.75 1.42 2.12
S 1.41 -1.65 0.31
C -1.77 -0.58 0.60
H -3.79 -0.39 1.35
H 2.37 -1.29 2.44
C -0.58 0.33 0.26
C 1.49 0.56 -1.23
C 0.04 0.95 1.54
H -3.13 -1.99 -0.30
O 2.01 1.51 -0.70
H 2.52 1.98 -3.18
H -1.47 -2.24 -0.79
C 1.86 -0.61 1.76

COC(=O)[C@H]1SCOc2c(C)nc(C#Cc3nc(F)ns3)nc21, C13H9FN4O3S2:

Harmonic vibrations (cm^-1): 12, 20, 26, 44, 51, 68, 104, 108, 123, 124, 151, 164, 188, 221, 233, 245, 255, 271, 289, 312, 347, 363, 381, 394, 424, 470, 500, 517, 534, 556, 583, 608, 610, 642, 663, 681, 723, 733, 737, 753, 765, 786, 809, 843, 874, 935, 968, 972, 1001, 1030, 1040, 1060, 1062, 1080, 1171, 1186, 1190, 1213, 1230, 1242, 1263, 1297, 1349, 1353, 1362, 1391, 1411, 1418, 1450, 1479, 1480, 1486, 1488, 1497, 1506, 1509, 1550, 1594, 1613, 1783, 2295, 3052, 3070, 3072, 3117, 3122, 3155, 3164, 3168, 3189
Zero-point energy: 5.850 eV
Entropy at 298.15 K (vibrations below 60 cm^-1 counted as 60): 636.1 J/(mol K)
Rotational constants (GHz): 0.394, 0.088, 0.075

32
C13H9FN4O3S2
O 0.34 3.28 0.74
H 2.07 3.20 -0.37
C 2.04 0.78 0.94
N -2.13 0.77 0.23
C 0.57 0.85 0.66
H -2.28 3.74 1.28
C -1.98 -1.59 0.09
C -0.16 2.04 0.59
N -2.68 -5.08 -0.20
C -1.55 1.94 0.39
C 1.76 3.40 0.65
H -2.06 3.83 -0.45
S -4.89 -3.93 -0.61
N -4.90 -5.57 -0.67
C -2.51 -2.66 -0.07
H 2.23 -0.05 1.61
C 2.84 0.59 -0.34
S 2.62 2.29 1.77
F -3.39 -7.23 -0.42
O 3.90 -0.19 -0.13
C -3.68 -5.95 -0.44
H 5.13 0.61 -1.60
O 2.57 1.11 -1.39
C -2.39 3.18 0.35
C -1.34 -0.32 0.28
H 2.00 4.42 0.94
H -3.42 2.90 0.21
H 5.57 -0.98 -0.93
C -3.21 -3.87 -0.26
H 4.21 -0.82 -2.08
C 4.76 -0.35 -1.27
N -0.03 -0.33 0.50

COC(=O)[C@H]1SOC[C@H]1OC(F)(F)F, C6H7F3O4S:

Harmonic vibrations (cm^-1): 28, 38, 52, 62, 113, 134, 157, 190, 205, 243, 262, 322, 328, 375, 444, 485, 536, 553, 632, 662, 684, 703, 718, 766, 836, 880, 918, 938, 1034, 1063, 1077, 1118, 1122, 1186, 1188, 1198, 1210, 1228, 1252, 1291, 1313, 1325, 1355, 1387, 1423, 1479, 1497, 1504, 1507, 1806, 3056, 3069, 3105, 3132, 3144, 3153, 3186
Zero-point energy: 3.885 eV
Entropy at 298.15 K (vibrations below 60 cm^-1 counted as 60): 493.6 J/(mol K)
Rotational constants (GHz): 0.772, 0.534, 0.370

21
C6H7F3O4S
O -0.27 1.35 0.38
H -2.19 -0.18 1.17
H -3.06 1.13 0.30
C 2.58 -1.62 0.92
C -2.41 0.27 0.20
O -3.06 -0.64 -0.68
F -0.28 3.30 -0.69
H 2.46 -0.97 1.79
H 2.38 -2.65 1.21
O -0.02 -1.60 1.30
O 1.67 -1.22 -0.12
C 0.47 2.31 -0.19
C -0.48 -0.74 -0.91
H -1.32 1.19 -1.40
C -1.11 0.61 -0.51
H 3.57 -1.52 0.50
C 0.38 -1.25 0.23
S -1.93 -1.79 -1.18
F 1.28 2.81 0.72
H 0.11 -0.65 -1.82
F 1.21 1.85 -1.21

COC(=O)[C@H]1SS[C@](C#N)(CCl)[C@H]1Br, C7H7BrClNO2S2:

Harmonic vibrations (cm^-1): 38, 55, 65, 80, 115, 122, 126, 138, 153, 171, 184, 212, 259, 276, 285, 344, 364, 416, 472, 522, 527, 581, 630, 687, 723, 772, 808, 812, 858, 878, 987, 1027, 1060, 1082, 1152, 1185, 1188, 1223, 1227, 1247, 1296, 1321, 1327, 1388, 1478, 1479, 1498, 1505, 1802, 2282, 3070, 3084, 3106, 3127, 3157, 3157, 3189
Zero-point energy: 3.739 eV
Entropy at 298.15 K (vibrations below 60 cm^-1 counted as 60): 534.8 J/(mol K)
Rotational constants (GHz): 0.474, 0.371, 0.300

21
C7H7BrClNO2S2
C -0.93 0.42 1.48
C -1.56 1.92 -1.84
O 0.14 0.34 -3.16
H 1.12 -2.03 0.43
H -0.99 2.66 -2.39
H -0.21 -1.76 2.77
H 1.34 -1.42 -1.81
C 0.57 -1.01 2.66
H 0.52 -0.31 3.49
C 0.11 0.29 -1.95
C 1.01 -0.63 -1.14
Br -1.25 -2.14 -0.19
S 1.61 1.07 1.06
N -1.93 0.96 1.73
Cl 2.14 -1.82 2.74
H -2.20 1.37 -2.53
S 2.53 0.19 -0.57
C 0.44 -1.24 0.13
C 0.36 -0.26 1.33
H -2.14 2.38 -1.05
O -0.67 1.02 -1.17

COC(=O)[C@H]1SS[C@](C#N)(CCl)[C@@H]1Br, C7H7BrClNO2S2:

Harmonic vibrations (cm^-1): 30, 47, 60, 88, 96, 106, 136, 150, 157, 174, 190, 226, 230, 266, 295, 350, 378, 404, 464, 517, 527, 604, 625, 656, 727, 746, 816, 826, 852, 930, 986, 1017, 1073, 1125, 1136, 1186, 1191, 1208, 1228, 1248, 1270, 1320, 1330, 1388, 1474, 1480, 1498, 1507, 1801, 2294, 3071, 3094, 3111, 3132, 3158, 3161, 3190
Zero-point energy: 3.741 eV
Entropy at 298.15 K (vibrations below 60 cm^-1 counted as 60): 537.5 J/(mol K)
Rotational constants (GHz): 0.518, 0.300, 0.230

21
C7H7BrClNO2S2
S 0.68 -1.38 1.22
C 0.51 -2.12 -1.93
N -2.91 -1.91 -2.59
C 0.48 0.17 0.24
S -0.99 -2.29 0.45
O 1.13 1.76 1.83
H 0.37 3.63 2.30
H -1.52 0.30 -0.49
C 0.83 2.78 2.79
C 0.07 1.30 1.16
Br -0.16 1.05 -2.39
H 1.47 0.38 -0.17
C -1.93 -1.76 -1.98
C -0.56 -0.06 -0.85
H 0.16 2.39 3.55
C -0.71 -1.55 -1.21
Cl 0.34 -3.85 -2.24
H 1.40 -1.97 -1.33
H 1.79 3.06 3.22
O -1.06 1.70 1.30
H 0.62 -1.62 -2.89